Computed bond lengths and angles (isolated molecules, atoms numbered as in the SMILES, hydrogens last):

**COOCC(=O)NCC(N)=O**

{"bond": "C1-O2", "length_angstrom": 1.416}
{"bond": "O2-O3", "length_angstrom": 1.458}
{"bond": "O3-C4", "length_angstrom": 1.411}
{"bond": "C4-C5", "length_angstrom": 1.517}
{"bond": "C5=O6", "length_angstrom": 1.226}
{"bond": "C5-N7", "length_angstrom": 1.340}
{"bond": "N7-C8", "length_angstrom": 1.450}
{"bond": "C8-C9", "length_angstrom": 1.527}
{"bond": "C9-N10", "length_angstrom": 1.351}
{"bond": "C9=O11", "length_angstrom": 1.217}

{"angle": "C1-O2-O3", "value_degrees": 105.1}
{"angle": "O2-O3-C4", "value_degrees": 106.0}
{"angle": "O3-C4-C5", "value_degrees": 114.5}
{"angle": "C4-C5-O6", "value_degrees": 119.9}
{"angle": "C4-C5-N7", "value_degrees": 116.0}
{"angle": "O6-C5-N7", "value_degrees": 124.1}
{"angle": "C5-N7-C8", "value_degrees": 122.0}
{"angle": "N7-C8-C9", "value_degrees": 113.1}
{"angle": "C8-C9-N10", "value_degrees": 114.1}
{"angle": "C8-C9-O11", "value_degrees": 121.7}
{"angle": "N10-C9-O11", "value_degrees": 124.2}

**NS(=O)(=O)[C@H]1CCCC[C@@H]1NC(=O)Nc1ccccc1**

{"bond": "N1-S2", "length_angstrom": 1.648}
{"bond": "S2=O3", "length_angstrom": 1.433}
{"bond": "S2=O4", "length_angstrom": 1.429}
{"bond": "S2-C5", "length_angstrom": 1.786}
{"bond": "C5-C6", "length_angstrom": 1.529}
{"bond": "C6-C7", "length_angstrom": 1.528}
{"bond": "C7-C8", "length_angstrom": 1.525}
{"bond": "C8-C9", "length_angstrom": 1.528}
{"bond": "C9-C10", "length_angstrom": 1.525}
{"bond": "C10-N11", "length_angstrom": 1.457}
{"bond": "N11-C12", "length_angstrom": 1.361}
{"bond": "C12=O13", "length_angstrom": 1.219}
{"bond": "C12-N14", "length_angstrom": 1.386}
{"bond": "N14-C15", "length_angstrom": 1.408}
{"bond": "C15:C16", "length_angstrom": 1.397}
{"bond": "C16:C17", "length_angstrom": 1.390}
{"bond": "C17:C18", "length_angstrom": 1.390}
{"bond": "C18:C19", "length_angstrom": 1.391}
{"bond": "C19:C20", "length_angstrom": 1.389}
{"bond": "C10-C5", "length_angstrom": 1.540}
{"bond": "C20:C15", "length_angstrom": 1.395}

{"angle": "N1-S2-O3", "value_degrees": 106.2}
{"angle": "N1-S2-O4", "value_degrees": 109.0}
{"angle": "N1-S2-C5", "value_degrees": 101.6}
{"angle": "O3-S2-O4", "value_degrees": 120.5}
{"angle": "O3-S2-C5", "value_degrees": 110.6}
{"angle": "O4-S2-C5", "value_degrees": 107.4}
{"angle": "S2-C5-C6", "value_degrees": 113.1}
{"angle": "S2-C5-C10", "value_degrees": 110.3}
{"angle": "C6-C5-C10", "value_degrees": 112.6}
{"angle": "C5-C6-C7", "value_degrees": 113.8}
{"angle": "C6-C7-C8", "value_degrees": 111.6}
{"angle": "C7-C8-C9", "value_degrees": 111.0}
{"angle": "C8-C9-C10", "value_degrees": 112.1}
{"angle": "C9-C10-N11", "value_degrees": 108.6}